Computed geometry (isolated molecules, Å, at the energy minimum)

**C=C[C@H](Cc1cccnn1)Cc1cccnc1/C=N/O, C15H16N4O**

Rotational constants (GHz): 0.491, 0.318, 0.234

36
C=C[C@H](Cc1cccnn1)Cc1cccnc1/C=N/O C15H16N4O
H 0.14 2.46 -1.55
N 0.50 3.03 2.15
C -0.36 0.35 -1.62
C -1.54 -0.33 -3.73
N 0.76 -2.05 2.03
H -1.58 2.11 -1.45
C 2.03 0.18 0.99
C -0.56 0.34 -3.10
H -0.56 -3.55 0.63
H -1.64 -0.30 -4.80
C -1.18 1.39 2.60
H 2.77 0.47 2.99
H 0.15 0.91 -3.69
H -1.77 0.85 3.32
C 0.63 -1.74 0.73
C -0.52 1.95 0.39
N 0.36 2.84 0.84
C 1.04 -0.19 -1.28
H -1.11 -0.31 -1.18
H -2.05 0.48 0.85
H -0.06 2.54 4.04
H 1.57 -1.54 3.85
O -1.18 -3.79 -1.62
C 1.50 -1.26 2.81
H 1.22 -1.05 -1.93
C -0.59 1.78 -1.11
C 1.23 -0.60 0.15
C -0.17 -2.74 0.02
C 2.17 -0.14 2.33
H 2.51 1.06 0.59
C -0.24 2.33 3.00
C -1.34 1.20 1.25
N -0.40 -2.70 -1.23
H 1.78 0.57 -1.53
H -1.26 -3.65 -2.57
H -2.26 -0.91 -3.17

**C=C[C@H](Cc1nccnn1)C[C@H]1CCCOC1, C13H19N3O**

Rotational constants (GHz): 1.310, 0.191, 0.186

36
C=C[C@H](Cc1nccnn1)C[C@H]1CCCOC1 C13H19N3O
H -1.31 1.06 1.68
H -1.16 -5.06 -1.49
C -0.32 0.64 1.48
H -3.06 -1.21 -1.70
N 2.70 2.44 0.46
H 4.13 4.10 2.84
C -2.36 -3.27 -1.66
H -2.98 -3.63 -2.48
H -0.38 0.32 -1.94
N 3.66 2.89 1.26
C 3.33 3.76 2.21
O -0.19 -3.53 -0.62
H 0.76 2.35 -1.29
C 0.11 -2.16 -0.77
H -0.51 2.84 -0.15
H 1.75 4.93 3.12
H -1.71 -1.55 -2.77
C 0.42 2.27 -0.26
C 2.02 4.21 2.36
H -0.53 -3.86 -2.63
C -0.80 0.19 -0.94
H 0.80 -1.92 0.04
C -1.13 -1.28 -0.73
C -1.03 -4.00 -1.66
C 0.35 0.06 2.47
H -1.73 0.76 -0.91
C 1.45 2.87 0.64
H -1.58 -1.41 0.26
N 1.06 3.76 1.57
C 0.18 0.79 0.08
H -0.06 -0.01 3.47
H 1.33 -0.37 2.30
H 0.64 -2.00 -1.73
H 1.15 0.29 0.00
H -2.88 -3.49 -0.72
C -2.12 -1.77 -1.78

**C=C[C@](Cl)(C(C)=O)c1nc[nH]n1, C7H8ClN3O**

Rotational constants (GHz): 1.096, 0.729, 0.645

20
C=C[C@](Cl)(C(C)=O)c1nc[nH]n1 C7H8ClN3O
C 0.78 -0.04 -0.59
C -2.36 1.27 -0.25
N 0.60 0.68 -1.73
C 0.45 -0.86 2.85
H -2.59 1.77 0.69
Cl 0.16 1.72 1.31
H 1.81 0.59 -3.49
C 1.59 0.26 -2.49
C -1.59 0.01 0.02
N 1.80 -0.88 -0.61
H -3.27 1.00 -0.77
H -0.15 -1.98 1.18
H 0.55 -1.73 3.48
H -1.75 1.94 -0.85
H 0.67 0.11 3.28
O -2.02 -1.09 -0.23
H 3.11 -1.19 -2.15
C 0.07 -1.01 1.59
C -0.14 0.10 0.59
N 2.30 -0.67 -1.84

**C=C[C@](Cl)(SC(F)(F)COC(=O)c1cc(F)c(F)o1)P(C)C, C12H12ClF4O3PS**

Rotational constants (GHz): 0.346, 0.121, 0.110

34
C=C[C@](Cl)(SC(F)(F)COC(=O)c1cc(F)c(F)o1)P(C)C C12H12ClF4O3PS
H 2.60 1.82 -1.12
H -0.29 2.12 3.11
C 0.88 1.37 -2.78
C 2.56 0.75 -1.25
F 2.94 0.34 0.99
H 0.33 -1.33 -3.96
C 2.03 0.09 0.02
H 0.45 -3.03 2.58
F 2.01 -1.25 -0.14
H -1.78 2.01 4.04
H -3.18 -0.47 4.03
H 1.67 -2.37 3.81
C -2.45 -0.94 3.36
C -1.60 0.98 -5.24
O -0.87 1.70 -4.39
F -2.49 1.63 -5.93
C -1.24 -0.33 -5.22
O 0.88 2.50 -2.38
H 1.26 -0.12 3.05
C -0.99 1.43 3.57
H -1.67 -1.41 3.96
H -2.96 -1.69 2.76
H -0.48 0.84 4.33
C -0.26 -0.52 1.57
O 1.73 0.40 -2.35
H 3.55 0.34 -1.44
C 0.72 -0.94 2.61
P -1.79 0.38 2.28
C 0.95 -2.18 3.02
F -1.77 -1.30 -5.94
S 0.39 0.73 0.43
C -0.20 -0.44 -4.26
C -0.01 0.82 -3.79
Cl -0.94 -1.91 0.67